Computed geometry (gas phase, Å, at the energy minimum)

O=[N+]([O-])[C@@H]1CCC[C@@H](Cl)C1, C6H10ClNO2

20
O=[N+]([O-])[C@@H]1CCC[C@@H](Cl)C1
O -1.562 2.656 1.527
N -0.575 1.939 1.465
O 0.410 2.036 2.182
C -0.571 0.847 0.433
C -0.509 -0.501 1.135
C -0.450 -1.620 0.099
C 0.732 -1.432 -0.844
C 0.720 -0.066 -1.510
Cl -0.656 0.036 -2.672
C 0.617 1.059 -0.493
H -1.509 0.971 -0.101
H -1.378 -0.619 1.782
H 0.383 -0.523 1.764
H -0.368 -2.581 0.606
H -1.376 -1.640 -0.478
H 0.751 -2.211 -1.604
H 1.665 -1.503 -0.276
H 1.606 0.072 -2.123
H 1.529 1.059 0.107
H 0.541 2.021 -0.999

Rotational constants (GHz): 1.933, 0.753, 0.655

O=[N+]([O-])[C@@H]1CCC[C@H](O)C1, C6H11NO3

21
O=[N+]([O-])[C@@H]1CCC[C@H](O)C1
O -2.989 1.780 -0.462
N -2.337 1.047 0.266
O -2.642 0.736 1.406
C -1.052 0.491 -0.280
C -1.080 -1.027 -0.222
C 0.244 -1.577 -0.745
C 1.424 -1.013 0.039
C 1.427 0.502 -0.000
O 2.517 0.941 0.793
C 0.109 1.059 0.524
H -1.027 0.843 -1.309
H -1.230 -1.330 0.815
H -1.919 -1.405 -0.807
H 0.236 -2.664 -0.681
H 0.351 -1.325 -1.804
H 2.369 -1.384 -0.354
H 1.360 -1.323 1.085
H 1.567 0.828 -1.039
H 2.569 1.898 0.741
H -0.004 0.773 1.570
H 0.107 2.150 0.465

Rotational constants (GHz): 2.335, 0.873, 0.731

O[C@@H]1CCC[C@H](Cc2ccccc2)C1, C13H18O

32
O[C@@H]1CCC[C@H](Cc2ccccc2)C1
O 3.113 1.255 -1.100
C 1.813 0.827 -1.487
C 1.291 1.829 -2.496
C -0.116 1.452 -2.948
C -1.060 1.314 -1.758
C -0.532 0.319 -0.728
C -1.487 0.213 0.466
C -1.064 -0.813 1.481
C -1.174 -2.175 1.196
C -0.752 -3.132 2.111
C -0.210 -2.741 3.331
C -0.097 -1.388 3.628
C -0.521 -0.434 2.707
C 0.877 0.717 -0.295
H 3.432 0.658 -0.420
H 1.879 -0.156 -1.974
H 1.976 1.881 -3.343
H 1.283 2.814 -2.022
H -0.080 0.502 -3.490
H -0.497 2.197 -3.646
H -2.053 1.007 -2.093
H -1.176 2.289 -1.272
H -0.475 -0.669 -1.203
H -1.559 1.193 0.944
H -2.484 -0.033 0.092
H -1.599 -2.487 0.250
H -0.848 -4.183 1.874
H 0.116 -3.484 4.045
H 0.319 -1.074 4.575
H -0.430 0.619 2.943
H 1.272 -0.008 0.422
H 0.845 1.689 0.208

Rotational constants (GHz): 1.333, 0.360, 0.320

O[C@@H]1CCC[C@H](Cl)C1, C6H11ClO

19
O[C@@H]1CCC[C@H](Cl)C1
O 0.246 0.830 -2.466
C -0.085 0.096 -1.296
C -1.012 0.872 -0.374
C -1.254 0.103 0.922
C 0.065 -0.214 1.623
C 0.976 -0.982 0.685
Cl 2.539 -1.330 1.495
C 1.229 -0.219 -0.602
H -0.567 1.048 -2.926
H -0.572 -0.847 -1.576
H -0.546 1.836 -0.158
H -1.958 1.071 -0.883
H -1.898 0.677 1.587
H -1.781 -0.830 0.701
H 0.566 0.713 1.911
H -0.103 -0.791 2.532
H 0.547 -1.960 0.467
H 1.738 0.719 -0.373
H 1.871 -0.792 -1.269

Rotational constants (GHz): 2.828, 1.111, 0.841

O[C@@H]1CCC[C@H](F)C1, C6H11FO

19
O[C@@H]1CCC[C@H](F)C1
O 2.060 -0.808 -0.097
C 1.105 -0.308 0.829
C -0.139 -1.192 0.879
C -0.961 -1.080 -0.400
C -1.356 0.369 -0.665
C -0.143 1.273 -0.706
F 0.626 0.913 -1.834
C 0.731 1.141 0.525
H 1.819 -0.493 -0.972
H 1.604 -0.345 1.797
H -0.750 -0.886 1.734
H 0.174 -2.221 1.049
H -1.854 -1.701 -0.331
H -0.381 -1.458 -1.243
H -2.010 0.729 0.134
H -1.904 0.466 -1.602
H -0.430 2.312 -0.868
H 0.174 1.551 1.371
H 1.635 1.738 0.401

Rotational constants (GHz): 2.573, 2.191, 1.669

O[C@@H]1CCC[C@@H](O)C1, C6H12O2

20
O[C@@H]1CCC[C@@H](O)C1
O -0.508 0.908 1.955
C -0.829 1.088 0.575
C -1.629 -0.133 0.154
C -0.772 -1.394 0.154
C 0.457 -1.209 -0.733
C 1.274 -0.014 -0.272
O 2.380 0.243 -1.131
C 0.429 1.245 -0.271
H -0.001 1.668 2.245
H -1.451 1.981 0.462
H -2.481 -0.243 0.824
H -2.020 0.046 -0.851
H -1.360 -2.245 -0.189
H -0.456 -1.611 1.176
H 1.078 -2.108 -0.721
H 0.153 -1.037 -1.770
H 1.630 -0.202 0.747
H 2.938 -0.538 -1.139
H 1.024 2.087 0.087
H 0.144 1.469 -1.302

Rotational constants (GHz): 3.013, 1.765, 1.346